**Calculated electron affinities of radicals (gas phase, 298.15 K, ±0.5 kcal/mol)**

radical	anion	electron affinity (kcal/mol)
CC1C[N]C1N(C)C	CC1C[N-]C1N(C)C	20.7
CC1C[N]C2NCCC12	CC1C[N-]C2NCCC12	20.5
CC1CNC2[N]CCC12	CC1CNC2[N-]CCC12	23.5
CC1C[N]CC(Cl)C1	CC1C[N-]CC(Cl)C1	29.6
CC1C[N]CC2CCC12	CC1C[N-]CC2CCC12	18.5
CC1CS[C](C#N)C1	CC1CS[C-](C#N)C1	32.1
CC1CSC(C[NH])C1	CC1CSC(C[NH-])C1	24.2
CC1CS[C]1S(N)(=O)=O	CC1CS[C-]1S(N)(=O)=O	41.3
CC1CSC1S([NH])(=O)=O	CC1CSC1S([NH-])(=O)=O	80.1
CC1CSC[C]1C(N)=O	CC1CSC[C-]1C(N)=O	38.9
CC1CSCC1C([NH])=O	CC1CSCC1C([NH-])=O	73.6